# Computed conformers (gas phase, atoms numbered as in the SMILES, hydrogens last, from a machine-learned potential, ±0.4 kJ/mol)

## C=C(CO/C=C/CC)CC(=O)O

conformer,shape,energy above the lowest (kJ/mol)
1,C1-C2-C3-O4 129°; C2-C3-O4-C5 178°; C3-O4-C5-C6 0°; C5-C6-C7-C8 -119°; C1-C2-C9-C10 118°,0.0
2,C1-C2-C3-O4 147°; C2-C3-O4-C5 -73°; C3-O4-C5-C6 1°; C5-C6-C7-C8 118°; C1-C2-C9-C10 121°,0.9
3,C1-C2-C3-O4 4°; C2-C3-O4-C5 83°; C3-O4-C5-C6 -5°; C5-C6-C7-C8 120°; C1-C2-C9-C10 -109°,1.8
4,C1-C2-C3-O4 -129°; C2-C3-O4-C5 -177°; C3-O4-C5-C6 0°; C5-C6-C7-C8 2°; C1-C2-C9-C10 -116°,2.6
5,C1-C2-C3-O4 -6°; C2-C3-O4-C5 178°; C3-O4-C5-C6 0°; C5-C6-C7-C8 -120°; C1-C2-C9-C10 -115°,4.3

## C[C@@H]1CCC[C@H](S)O1

conformer,shape,energy above the lowest (kJ/mol)
1,C5-C6-S7-H20 -54°; C1 on C2 equatorial; S7 on C6 equatorial,0.0
2,C5-C6-S7-H20 57°; C1 on C2 equatorial; S7 on C6 equatorial,7.0
3,C5-C6-S7-H20 -175°,22.7
4,C5-C6-S7-H20 62°,26.8

## COC(=O)C[C@@H](C)CSC

conformer,shape,energy above the lowest (kJ/mol)
1,C1-O2-C3-O4 0°; O2-C3-C5-C6 169°; C3-C5-C6-C7 168°; C5-C6-C8-S9 169°; C6-C8-S9-C10 -75°,0.0
2,C1-O2-C3-O4 1°; O2-C3-C5-C6 -156°; C3-C5-C6-C7 68°; C5-C6-C8-S9 177°; C6-C8-S9-C10 -65°,2.7